Computed vibrations (gas phase, harmonic)

**CN(C)[C@@H]1CCC[C@H]2[C@H]1CCCC[C@@H]2NC(=O)Nc1cnon1, C16H27N5O2**

Vibrational wavenumbers, cm⁻¹: 10, 16, 25, 44, 61, 66, 71, 97, 124, 158, 188, 193, 225, 242, 242, 256, 272, 278, 302, 327, 330, 343, 358, 377, 411, 430, 450, 455, 470, 480, 510, 527, 548, 564, 579, 603, 648, 697, 708, 766, 778, 813, 820, 828, 843, 855, 869, 881, 898, 910, 928, 947, 955, 968, 978, 993, 1008, 1017, 1052, 1059, 1072, 1078, 1086, 1092, 1108, 1115, 1119, 1124, 1136, 1149, 1168, 1173, 1190, 1196, 1213, 1230, 1243, 1250, 1268, 1273, 1293, 1299, 1308, 1314, 1326, 1333, 1353, 1356, 1364, 1370, 1374, 1379, 1382, 1387, 1392, 1397, 1405, 1410, 1423, 1445, 1472, 1486, 1487, 1489, 1492, 1495, 1496, 1502, 1505, 1509, 1514, 1515, 1526, 1554, 1594, 1649, 1774, 2947, 2956, 2983, 2999, 3008, 3016, 3020, 3027, 3029, 3036, 3041, 3045, 3063, 3065, 3068, 3071, 3073, 3074, 3080, 3080, 3086, 3091, 3113, 3122, 3271, 3557, 3652
Zero-point energy: 274.6 kcal/mol
Entropy at 298.15 K (vibrations below 60 cm^-1 counted as 60): 642.9 J/(mol K)
Rotational constants (GHz): 0.485, 0.125, 0.123

**CN(C)[C@@H]1CCC[C@@H]2[C@@H](NO)CCC[C@]23CCC[C@@H]3C1, C17H32N2O**

Vibrational wavenumbers, cm⁻¹: 36, 54, 90, 94, 100, 115, 140, 183, 188, 208, 214, 244, 251, 268, 270, 291, 312, 314, 318, 335, 362, 382, 388, 397, 424, 425, 479, 483, 513, 519, 542, 577, 594, 630, 692, 738, 797, 816, 820, 841, 857, 870, 877, 889, 913, 917, 920, 943, 957, 971, 982, 993, 1018, 1032, 1047, 1056, 1068, 1070, 1074, 1078, 1090, 1100, 1111, 1117, 1120, 1125, 1147, 1167, 1174, 1189, 1193, 1205, 1211, 1230, 1236, 1246, 1252, 1267, 1277, 1283, 1291, 1298, 1305, 1309, 1318, 1325, 1337, 1342, 1351, 1355, 1362, 1371, 1377, 1378, 1384, 1386, 1388, 1395, 1407, 1414, 1423, 1444, 1469, 1482, 1484, 1489, 1493, 1494, 1499, 1502, 1505, 1506, 1508, 1511, 1513, 1524, 1527, 1542, 2937, 2947, 2970, 3007, 3011, 3016, 3019, 3020, 3025, 3030, 3033, 3035, 3039, 3048, 3052, 3059, 3063, 3065, 3070, 3076, 3077, 3079, 3081, 3086, 3092, 3097, 3109, 3112, 3121, 3128, 3506, 3841
Zero-point energy: 302.5 kcal/mol
Entropy at 298.15 K (vibrations below 60 cm^-1 counted as 60): 585.1 J/(mol K)
Rotational constants (GHz): 0.471, 0.255, 0.198

**CN(C)[C@@H]1CCC[C@@H]2[C@@H](NO)CCC[C@]23CCC[C@H]3C1, C17H32N2O**

Vibrational wavenumbers, cm⁻¹: 52, 54, 78, 87, 118, 137, 156, 159, 189, 204, 226, 228, 249, 254, 261, 278, 299, 317, 327, 350, 358, 370, 388, 411, 438, 448, 461, 476, 521, 537, 548, 553, 605, 653, 664, 732, 774, 802, 823, 833, 850, 859, 864, 873, 901, 908, 921, 933, 958, 966, 986, 1004, 1026, 1035, 1042, 1049, 1059, 1069, 1074, 1092, 1095, 1099, 1109, 1120, 1123, 1141, 1147, 1157, 1174, 1186, 1191, 1198, 1216, 1227, 1243, 1248, 1262, 1277, 1279, 1293, 1294, 1301, 1307, 1315, 1328, 1333, 1337, 1345, 1350, 1353, 1360, 1371, 1377, 1382, 1385, 1389, 1396, 1402, 1407, 1413, 1432, 1446, 1472, 1484, 1485, 1486, 1490, 1493, 1495, 1497, 1501, 1502, 1506, 1507, 1514, 1516, 1523, 1526, 2936, 2953, 3015, 3019, 3020, 3021, 3028, 3030, 3032, 3034, 3038, 3043, 3044, 3047, 3058, 3059, 3064, 3066, 3069, 3072, 3072, 3076, 3077, 3082, 3085, 3088, 3102, 3113, 3115, 3131, 3497, 3842
Zero-point energy: 302.5 kcal/mol
Entropy at 298.15 K (vibrations below 60 cm^-1 counted as 60): 584.8 J/(mol K)
Rotational constants (GHz): 0.433, 0.286, 0.217

**CN(C)[C@@H]1CCC[C@@H]2[C@H](NO)CCC[C@@]23CCC[C@@H]3C1, C17H32N2O**

Vibrational wavenumbers, cm⁻¹: 39, 62, 72, 87, 108, 119, 139, 159, 166, 176, 220, 238, 240, 250, 253, 272, 281, 310, 322, 326, 350, 352, 366, 384, 421, 430, 458, 468, 489, 518, 552, 581, 620, 655, 663, 711, 784, 791, 829, 839, 852, 865, 874, 885, 914, 929, 938, 949, 964, 981, 1002, 1005, 1023, 1036, 1044, 1054, 1056, 1071, 1078, 1085, 1098, 1104, 1112, 1120, 1126, 1131, 1148, 1171, 1181, 1184, 1193, 1194, 1208, 1227, 1239, 1251, 1264, 1271, 1278, 1286, 1298, 1307, 1309, 1319, 1327, 1331, 1339, 1347, 1349, 1358, 1362, 1365, 1375, 1379, 1382, 1386, 1389, 1396, 1402, 1419, 1428, 1444, 1471, 1483, 1485, 1489, 1490, 1495, 1497, 1498, 1501, 1503, 1505, 1511, 1512, 1523, 1523, 1524, 2937, 2952, 2974, 2987, 3000, 3006, 3023, 3028, 3030, 3031, 3033, 3036, 3036, 3043, 3054, 3061, 3067, 3068, 3070, 3076, 3079, 3080, 3082, 3088, 3094, 3100, 3100, 3112, 3116, 3129, 3459, 3840
Zero-point energy: 302.1 kcal/mol
Entropy at 298.15 K (vibrations below 60 cm^-1 counted as 60): 594.4 J/(mol K)
Rotational constants (GHz): 0.546, 0.220, 0.184

**CN(C)[C@@H]1CCC[C@@H]2CC[C@]21S, C10H19NS**

Vibrational wavenumbers, cm⁻¹: 68, 110, 157, 182, 217, 225, 247, 266, 288, 311, 328, 354, 362, 396, 427, 473, 483, 504, 549, 614, 644, 794, 818, 830, 876, 882, 918, 920, 933, 976, 994, 1032, 1038, 1067, 1070, 1099, 1117, 1122, 1143, 1151, 1170, 1191, 1210, 1212, 1234, 1251, 1266, 1268, 1287, 1302, 1322, 1336, 1348, 1362, 1381, 1389, 1430, 1442, 1473, 1479, 1488, 1491, 1498, 1502, 1503, 1508, 1512, 1522, 2652, 2879, 2940, 2946, 2982, 3020, 3047, 3050, 3051, 3069, 3077, 3090, 3093, 3098, 3102, 3126, 3135, 3141, 3144
Zero-point energy: 174.4 kcal/mol
Entropy at 298.15 K (vibrations below 60 cm^-1 counted as 60): 445.2 J/(mol K)
Rotational constants (GHz): 1.122, 0.749, 0.602

**CN(C)[C@@H]1CCC[C@H]2CC[C@@]21S, C10H19NS**

Vibrational wavenumbers, cm⁻¹: 97, 114, 162, 176, 185, 226, 270, 270, 291, 302, 319, 361, 380, 401, 420, 471, 476, 483, 573, 637, 708, 770, 811, 822, 849, 873, 909, 916, 933, 960, 1005, 1022, 1037, 1069, 1079, 1093, 1120, 1123, 1143, 1148, 1176, 1187, 1192, 1206, 1250, 1251, 1259, 1267, 1282, 1310, 1318, 1340, 1360, 1367, 1379, 1395, 1442, 1444, 1473, 1481, 1489, 1493, 1500, 1504, 1507, 1509, 1514, 1523, 2695, 2930, 2941, 2946, 3012, 3028, 3032, 3061, 3065, 3076, 3079, 3081, 3081, 3084, 3103, 3127, 3134, 3138, 3145
Zero-point energy: 174.7 kcal/mol
Entropy at 298.15 K (vibrations below 60 cm^-1 counted as 60): 442.2 J/(mol K)
Rotational constants (GHz): 1.086, 0.741, 0.634